Calculated bond dissociation enthalpy by substituent (isolated molecules, 298.15 K, from a machine-learned potential, ±1.8 kJ/mol):

substituent: molecule, product, bond dissociation enthalpy (kJ/mol)
2-hydroxyethyl: C=CC(CO)CCCO, [CH2]C(C=C)CCCO + [OH], 394.0
methyl: C=CC(CC)CO, [CH2]C(C=C)CC + [OH], 400.2
allyl: C=CCCC(C=C)CO, [CH2]C(C=C)CCC=C + [OH], 400.9
H: C=CC(C)CO, [CH2]C(C)C=C + [OH], 401.0
methoxy: C=CC(CO)COC, [CH2]C(C=C)COC + [OH], 402.0
methylsulfonyl: C=CC(CO)CS(C)(=O)=O, [CH2]C(C=C)CS(C)(=O)=O + [OH], 403.8